## Conformers (computed, gas phase, atoms numbered as in the SMILES, hydrogens last, machine-learned potential, ±0.1 kcal/mol)

### N#CCC[C@H](CCO)C(=O)O

conformer,shape,ΔE (kcal/mol)
1,C2-C3-C4-C5 -54°; C3-C4-C5-C6 -56°; C4-C5-C6-C7 -57°; C5-C6-C7-O8 76°; C6-C7-O8-H21 177°,0.00
2,C2-C3-C4-C5 175°; C3-C4-C5-C6 -178°; C4-C5-C6-C7 60°; C5-C6-C7-O8 54°; C6-C7-O8-H21 177°,0.09
3,C2-C3-C4-C5 59°; C3-C4-C5-C6 -178°; C4-C5-C6-C7 174°; C5-C6-C7-O8 -173°; C6-C7-O8-H21 -178°,0.48
4,C2-C3-C4-C5 -80°; C3-C4-C5-C6 61°; C4-C5-C6-C7 170°; C5-C6-C7-O8 -59°; C6-C7-O8-H21 180°,0.76
5,C2-C3-C4-C5 -62°; C3-C4-C5-C6 -68°; C4-C5-C6-C7 174°; C5-C6-C7-O8 -61°; C6-C7-O8-H21 177°,0.90

### N#CCC[C@H](CF)C(=O)O

conformer,shape,ΔE (kcal/mol)
1,C2-C3-C4-C5 59°; C3-C4-C5-C6 -169°; C4-C5-C6-F7 -62°; C4-C5-C8-O9 1°; C5-C8-O10-H18 -180°,0.00
2,C2-C3-C4-C5 58°; C3-C4-C5-C6 -174°; C4-C5-C6-F7 61°; C4-C5-C8-O9 10°; C5-C8-O10-H18 -179°,0.83
3,C2-C3-C4-C5 61°; C3-C4-C5-C6 -179°; C4-C5-C6-F7 179°; C4-C5-C8-O9 55°; C5-C8-O10-H18 -179°,1.60
4,C2-C3-C4-C5 179°; C3-C4-C5-C6 59°; C4-C5-C6-F7 -74°; C4-C5-C8-O9 -1°; C5-C8-O10-H18 -180°,1.83
5,C2-C3-C4-C5 175°; C3-C4-C5-C6 62°; C4-C5-C6-F7 55°; C4-C5-C8-O9 116°; C5-C8-O10-H18 179°,2.03

### N#Cc1ccc([C@H](CC(F)F)C(=O)O)cc1

conformer,shape,ΔE (kcal/mol)
1,C5-C6-C7-C8 -115°; C6-C7-C8-C9 174°; C7-C8-C9-F10 -58°; C6-C7-C12-O13 104°; C7-C12-O14-H23 177°,0.00
2,C5-C6-C7-C8 -113°; C6-C7-C8-C9 59°; C7-C8-C9-F10 59°; C6-C7-C12-O13 94°; C7-C12-O14-H23 177°,0.13
3,C5-C6-C7-C8 64°; C6-C7-C8-C9 161°; C7-C8-C9-F10 -65°; C6-C7-C12-O13 83°; C7-C12-O14-H23 178°,0.55
4,C5-C6-C7-C8 -120°; C6-C7-C8-C9 62°; C7-C8-C9-F10 60°; C6-C7-C12-O13 -97°; C7-C12-O14-H23 -178°,1.59
5,C5-C6-C7-C8 -122°; C6-C7-C8-C9 176°; C7-C8-C9-F10 -62°; C6-C7-C12-O13 -92°; C7-C12-O14-H23 -177°,1.97

### N#Cc1ccc([C@H](CC2CCC2)C(=O)O)cc1

conformer,shape,ΔE (kcal/mol)
1,C5-C6-C7-C8 66°; C6-C7-C8-C9 62°; C7-C8-C9-C10 170°; C6-C7-C13-O14 90°; C7-C13-O15-H30 177°,0.00
2,C5-C6-C7-C8 -114°; C6-C7-C8-C9 173°; C7-C8-C9-C10 -66°; C6-C7-C13-O14 86°; C7-C13-O15-H30 177°,0.05
3,C5-C6-C7-C8 -114°; C6-C7-C8-C9 60°; C7-C8-C9-C10 -80°; C6-C7-C13-O14 90°; C7-C13-O15-H30 177°,0.35
4,C5-C6-C7-C8 62°; C6-C7-C8-C9 168°; C7-C8-C9-C10 70°; C6-C7-C13-O14 77°; C7-C13-O15-H30 177°,0.43
5,C5-C6-C7-C8 52°; C6-C7-C8-C9 175°; C7-C8-C9-C10 -171°; C6-C7-C13-O14 -109°; C7-C13-O15-H30 -179°,1.08